**Proton affinities (calculated, gas phase, 298.15 K, machine-learned potential, ±0.5 kcal/mol)**

**COc1cc(C2CC2)cc(F)n1**

ion formed: atom; proton affinity (kcal/mol)
COc1cc(C2CC2)cc(F)[nH+]1: N; 219.6
C[OH+]c1cc(C2CC2)cc(F)n1: O; 185.1

**NC(=O)C(CO)C(=O)NCCO**

NC(=O)C(CO)C(=[OH+])NCCO: O; 221.7
NC(=[OH+])C(CO)C(=O)NCCO: O; 221.6

**N#Cc1ccc(C=COP(=O)(O)O)cc1**

[NH+]#Cc1ccc(C=COP(=O)(O)O)cc1: N; 199.0
N#Cc1ccc(C=COP(O)(O)=[OH+])cc1: O; 198.2
N#Cc1ccc(C=COP(=O)(O)[OH2+])cc1: O; 171.8
N#Cc1ccc(C=C[OH+]P(=O)(O)O)cc1: O; 171.8